Tautomeric equilibria, calculated (isolated molecules, 298.15 K, ±0.02 eV)

tautomer A	tautomer B	ΔH (A to B) (eV)	ΔG (A to B) (eV)
CN(CF)C(O)=CC=O	CN(CF)C(=O)CC=O	-0.058	-0.122
CN(CF)C(=O)C=CO	CN(CF)C(=O)CC=O	0.150	0.080
COC(=O)C1CC=C(O)C(F)C1	COC(=O)C1CCC(=O)C(F)C1	-0.325	-0.343
COC(O)=C1CCC(=O)C(F)C1	COC(=O)C1CCC(=O)C(F)C1	-1.188	-1.166
COC(O)=C1CCC(O)=C(F)C1	COC(=O)C1CCC(=O)C(F)C1	-1.489	-1.470
COC(O)=C1CC=C(O)C(F)C1	COC(=O)C1CCC(=O)C(F)C1	-1.486	-1.468
COc1nc2cc(C(F)(F)F)ccc2[nH]1	COc1nc2ccc(C(F)(F)F)cc2[nH]1	-0.002	-0.002
C=C(O)OCC=CCc1ccccc1	CC(=O)OCC=CCc1ccccc1	-1.118	-1.142
C=CC(O)=CC(=O)SC	C=CC(=O)CC(=O)SC	0.196	0.162
C=CC(=O)C=C(O)SC	C=CC(=O)CC(=O)SC	-0.090	-0.125